Calculated isomers (gas phase, 298.15 K):

C19H25N3O2 (±1.4 kJ/mol)

| isomer | enthalpy above the lowest of these (kJ/mol) |
| --- | --- |
| NCCO[C@@]12CCCC[C@H]1c1c(cnn1CCc1ccccc1)O2 | 12 |
| NCCO[C@@]12CCCC[C@@H]1c1c(cnn1CCc1ccccc1)O2 | 0 |

C9H20SSi (±2 kJ/mol)

| isomer | enthalpy above the lowest of these (kJ/mol) |
| --- | --- |
| C[Si](C)(C)[C@@H]1CCCC[C@H]1S | 4 |
| C[Si](C)(C)C1(S)CCCCC1 | 0 |
| C[Si](C)(C)[C@@H]1CCCCSC1 | 33 |
| C[Si](C)(C)[C@@H]1CCCSCC1 | 32 |
| CS[C@@H]1CCC[C@H]1[Si](C)(C)C | 25 |

C11H14N2O4 (±3 kJ/mol)

| isomer | enthalpy above the lowest of these (kJ/mol) |
| --- | --- |
| NCCC(=O)C[C@@H](O)c1ccc([N+](=O)[O-])cc1 | 11 |
| COc1ccc(CN(C)C(=O)C[N+](=O)[O-])cc1 | 44 |
| COCCC(=O)NCc1ccc([N+](=O)[O-])cc1 | 8 |
| CN(CCO)C(=O)Cc1ccc([N+](=O)[O-])cc1 | 0 |

C3H6BrN3O3 (±1.9 kJ/mol)

| isomer | enthalpy above the lowest of these (kJ/mol) |
| --- | --- |
| N[C@@H](Br)C(=O)NC[N+](=O)[O-] | 22 |
| N[C@@H](C(=O)NCBr)[N+](=O)[O-] | 25 |
| O=C(NCBr)NC[N+](=O)[O-] | 0 |
| O=C(CN[N+](=O)[O-])NCBr | 88 |